## Conformers of NC(=O)CC=C=Cc1ccc(Cl)cc1, computed (gas phase, atoms numbered as in the SMILES, hydrogens last, from a machine-learned potential, ±0.4 kJ/mol)

conformer	shape	ΔE (kJ/mol)
1	H15-N1-C2-O3 -8°; N1-C2-C4-C5 -83°; C2-C4-C5-C6 106°; C6-C7-C8-C9 175°	0.0
2	H15-N1-C2-O3 178°; N1-C2-C4-C5 147°; C2-C4-C5-C6 -127°; C6-C7-C8-C9 2°	0.5
3	H15-N1-C2-O3 2°; N1-C2-C4-C5 -162°; C2-C4-C5-C6 126°; C6-C7-C8-C9 -3°	0.9
4	H15-N1-C2-O3 7°; N1-C2-C4-C5 111°; C2-C4-C5-C6 -120°; C6-C7-C8-C9 -1°	1.6